Computed reaction energies (isolated molecules, 298.15 K, from a machine-learned potential, ±0.4 kcal/mol)

reaction	type	heat of reaction (kcal/mol)
CPB(O)O + ClCl = OB(O)PCCl + Cl	chlorination of a saturated carbon	-25.2
CPBr + ClCl = ClCPBr + Cl	chlorination of a saturated carbon	-25.0
CPC + ClCl = CPCCl + Cl	chlorination of a saturated carbon	-26.9
CPC(=O)O + CO = COC(=O)PC + O	esterification with methanol	-5.1